## Conformers, calculated (isolated molecules, atoms numbered as in the SMILES, hydrogens last, from a machine-learned potential, ±0.1 kcal/mol)

### CN[C@@]1(CO)CCc2ccccc21

conformer  shape                                                                                 relative energy (kcal/mol)
1          C1-N2-C3-C4 180°; N2-C3-C4-O5 57°; C3-C4-O5-H20 -39°; hydrogen bond O5-H···N2 2.21 Å  0.00
2          C1-N2-C3-C4 -73°; N2-C3-C4-O5 -50°; C3-C4-O5-H20 34°; hydrogen bond O5-H···N2 2.14 Å  0.26
3          C1-N2-C3-C4 169°; N2-C3-C4-O5 -64°; C3-C4-O5-H20 -67°                                 0.50
4          C1-N2-C3-C4 -175°; N2-C3-C4-O5 58°; C3-C4-O5-H20 75°                                  1.49
5          C1-N2-C3-C4 -178°; N2-C3-C4-O5 -177°; C3-C4-O5-H20 60°                                1.80

### NC(=O)[C@@]1(F)C[C@H](S(N)(=O)=O)CCOO1

conformer  shape                                                                    relative energy (kcal/mol)
1          H16-N1-C2-O3 -2°; N1-C2-C4-F5 9°; C6-C7-S8-N9 62°; C7-S8-N9-H21 98°      0.00
2          H16-N1-C2-O3 -1°; N1-C2-C4-F5 -1°; C6-C7-S8-N9 172°; C7-S8-N9-H21 125°   0.51
3          H16-N1-C2-O3 -1°; N1-C2-C4-F5 20°; C6-C7-S8-N9 57°; C7-S8-N9-H21 -120°   1.75
4          H16-N1-C2-O3 178°; N1-C2-C4-F5 15°; C6-C7-S8-N9 168°; C7-S8-N9-H21 125°  1.94
5          H16-N1-C2-O3 0°; N1-C2-C4-F5 13°; C6-C7-S8-N9 -65°; C7-S8-N9-H21 113°    2.61

### C/N=C(/CC#N)c1ccc(N)cc1

conformer  shape                                                   relative energy (kcal/mol)
1          N2-C3-C4-C5 -124°; N2-C3-C7-C8 54°; C9-C10-N11-H21 26°  0.00
2          N2-C3-C4-C5 119°; N2-C3-C7-C8 66°; C9-C10-N11-H21 26°   0.20

### C/N=C(\CC#N)c1ccc(N)cc1

conformer  shape                                                    relative energy (kcal/mol)
1          N2-C3-C4-C5 89°; N2-C3-C7-C8 -162°; C9-C10-N11-H21 157°  0.00
2          N2-C3-C4-C5 92°; N2-C3-C7-C8 14°; C9-C10-N11-H21 25°     0.13
3          N2-C3-C4-C5 65°; N2-C3-C7-C8 160°; C9-C10-N11-H21 -25°   1.03

### CO/C(=N/OB(O)O)c1noc(NC(=O)Nc2nnsn2)n1

conformer  shape                                                                                                                                                                                        relative energy (kcal/mol)
1          C1-O2-C3-N4 -1°; C3-N4-O5-B6 -179°; N4-O5-B6-O7 -178°; O5-B6-O7-H26 2°; O5-B6-O8-H27 -1°; hydrogen bond O7-H···N21 2.05 Å; hydrogen bond O8-H···N4 2.15 Å; hydrogen bond N16-H···N22 1.83 Å  0.00
2          C1-O2-C3-N4 -2°; C3-N4-O5-B6 179°; N4-O5-B6-O7 -180°; O5-B6-O7-H26 -180°; O5-B6-O8-H27 0°; hydrogen bond O8-H···N4 2.14 Å; hydrogen bond N13-H···N21 1.95 Å                                  2.66
3          C1-O2-C3-N4 0°; C3-N4-O5-B6 -180°; N4-O5-B6-O7 0°; O5-B6-O7-H26 0°; O5-B6-O8-H27 -1°; hydrogen bond O7-H···N4 2.17 Å; hydrogen bond N13-H···N18 1.91 Å                                       4.89
4          C1-O2-C3-N4 -2°; C3-N4-O5-B6 176°; N4-O5-B6-O7 180°; O5-B6-O7-H26 0°; O5-B6-O8-H27 0°; hydrogen bond O8-H···N4 2.17 Å                                                                        6.26
5          C1-O2-C3-N4 0°; C3-N4-O5-B6 180°; N4-O5-B6-O7 180°; O5-B6-O7-H26 0°; O5-B6-O8-H27 0°; hydrogen bond O8-H···N4 2.17 Å                                                                         7.89

### OCC[SiH2]C(F)(F)F

conformer  shape                                                                          relative energy (kcal/mol)
1          H9-O1-C2-C3 -176°; O1-C2-C3-Si4 45°; C2-C3-Si4-C5 160°; C3-Si4-C5-F6 -58°      0.00
2          H9-O1-C2-C3 170°; O1-C2-C3-Si4 -52°; C2-C3-Si4-C5 -52°; C3-Si4-C5-F6 -171°     0.42
3          H9-O1-C2-C3 176°; O1-C2-C3-Si4 174°; C2-C3-Si4-C5 60°; C3-Si4-C5-F6 176°       1.01
4          H9-O1-C2-C3 -65°; O1-C2-C3-Si4 -172°; C2-C3-Si4-C5 -60°; C3-Si4-C5-F6 65°      1.25
5          H9-O1-C2-C3 -180°; O1-C2-C3-Si4 -180°; C2-C3-Si4-C5 -180°; C3-Si4-C5-F6 -179°  1.53